Relaxed molecules: computed positions (Å); atoms in the order of the SMILES, hydrogens last

O=CN(CCl)C(=O)O

12
O=CN(CCl)C(=O)O
O -0.705 1.941 -1.012
C -0.590 1.263 -0.010
N -0.119 -0.024 0.023
C 0.029 -0.667 1.297
Cl 1.578 -0.249 2.080
C 0.382 -0.730 -1.121
O 0.815 -1.837 -1.000
O 0.305 -0.070 -2.257
H -0.869 1.638 0.981
H 0.018 -1.739 1.153
H -0.762 -0.345 1.965
H -0.080 0.820 -2.097

CO/C(Cc1ccc(Cl)cc1)=N\CCN

30
CO/C(Cc1ccc(Cl)cc1)=N\CCN
C 0.882 2.387 -1.062
O -0.226 1.949 -0.283
C -0.038 1.005 0.676
C 1.292 0.312 0.779
C 1.528 -0.672 -0.345
C 2.804 -0.849 -0.874
C 3.042 -1.768 -1.889
C 1.981 -2.517 -2.381
Cl 2.261 -3.659 -3.651
C 0.699 -2.360 -1.872
C 0.480 -1.439 -0.854
N -0.991 0.668 1.439
C -2.276 1.330 1.247
C -3.277 0.755 2.225
N -3.438 -0.672 1.959
H 1.341 1.561 -1.602
H 1.627 2.885 -0.441
H 0.475 3.100 -1.770
H 1.278 -0.211 1.734
H 2.109 1.032 0.809
H 3.629 -0.261 -0.491
H 4.032 -1.902 -2.298
H -0.113 -2.952 -2.267
H -0.517 -1.316 -0.452
H -2.173 2.408 1.393
H -2.631 1.169 0.226
H -4.239 1.248 2.084
H -2.935 0.972 3.244
H -4.071 -1.088 2.628
H -2.537 -1.118 2.089

CC[C@H](C)[S@](C)=O

19
CC[C@H](C)[S@](C)=O
C 2.373 -0.061 -0.813
C 1.319 0.832 -0.174
C -0.110 0.300 -0.285
C -1.122 1.323 0.201
S -0.186 -1.234 0.706
C -1.891 -1.682 0.360
O -0.134 -0.821 2.133
H 2.405 -1.044 -0.345
H 2.169 -0.205 -1.875
H 3.361 0.385 -0.719
H 1.338 1.816 -0.647
H 1.541 0.990 0.884
H -0.312 -0.015 -1.313
H -2.145 1.041 -0.035
H -1.032 1.445 1.281
H -0.923 2.284 -0.273
H -2.554 -0.946 0.807
H -2.055 -2.653 0.821
H -2.041 -1.753 -0.715

C=C(/C=C/CCl)c1ccc(Cl)cc1

23
C=C(/C=C/CCl)c1ccc(Cl)cc1
C 1.883 -0.858 1.712
C 1.065 -0.605 0.677
C 1.235 -1.338 -0.579
C 0.385 -1.324 -1.614
C 0.615 -2.123 -2.844
Cl 0.863 -1.038 -4.259
C -0.012 0.407 0.801
C -0.905 0.358 1.872
C -1.898 1.318 2.023
C -1.996 2.340 1.090
Cl -3.233 3.538 1.264
C -1.120 2.414 0.014
C -0.136 1.444 -0.127
H 2.665 -1.602 1.634
H 1.789 -0.319 2.644
H 2.124 -1.959 -0.641
H -0.512 -0.719 -1.586
H 1.503 -2.743 -2.765
H -0.242 -2.739 -3.098
H -0.827 -0.448 2.589
H -2.592 1.275 2.849
H -1.210 3.220 -0.697
H 0.550 1.502 -0.960